## Geometry, computed (gas phase, Å, at the energy minimum)

19
C4H11NO2Si
O -2.23 -0.21 -2.58
C 0.30 1.75 0.86
N -1.08 -0.38 -0.66
C -0.21 -1.07 1.96
H -0.63 2.08 1.31
H -0.27 -2.14 1.73
C 1.84 -0.64 -0.28
Si 0.24 -0.07 0.46
H -1.16 -0.76 2.39
H 1.11 1.96 1.56
C -1.13 0.18 -1.89
H 2.03 -0.11 -1.21
H -1.84 -0.99 -0.44
O -0.31 0.94 -2.35
H -2.17 0.24 -3.43
H 1.82 -1.71 -0.49
H 2.68 -0.45 0.40
H 0.55 -0.96 2.74
H 0.47 2.32 -0.05
SMILES: C[Si](C)(C)NC(=O)O